# Computed effects of one substituent (gas phase, 298.15 K, ±0.6 kcal/mol)

## Bond dissociation enthalpy

substituent	molecule	product	bond dissociation enthalpy (kcal/mol)
4-nitrophenyl	CS(=O)CCCc1ccc([N+](=O)[O-])cc1	CS(=O)CC[CH]c1ccc([N+](=O)[O-])cc1 + [H]	88.2
4-chlorophenyl	CS(=O)CCCc1ccc(Cl)cc1	CS(=O)CC[CH]c1ccc(Cl)cc1 + [H]	88.4
4-(trifluoromethyl)phenyl	CS(=O)CCCc1ccc(C(F)(F)F)cc1	CS(=O)CC[CH]c1ccc(C(F)(F)F)cc1 + [H]	88.7
formyl	CS(=O)CCCC=O	CS(=O)CC[CH]C=O + [H]	91.8
methoxy	COCCCS(C)=O	CO[CH]CCS(C)=O + [H]	95.2
carboxy	CS(=O)CCCC(=O)O	CS(=O)CC[CH]C(=O)O + [H]	95.7
dihydroxyboryl	CS(=O)CCCB(O)O	CS(=O)CC[CH]B(O)O + [H]	96.7
cyclopropyl	CS(=O)CCCC1CC1	CS(=O)CC[CH]C1CC1 + [H]	97.3
bromo	CS(=O)CCCBr	CS(=O)CC[CH]Br + [H]	99.0
H	CCCS(C)=O	[CH2]CCS(C)=O + [H]	101.5

substituent	molecule	product	bond dissociation enthalpy (kcal/mol)
formyl	C=CC(C=O)NC(=O)c1ccccc1	C=C[C](C=O)NC(=O)c1ccccc1 + [H]	74.1
vinyl	C=CC(C=C)NC(=O)c1ccccc1	C=C[C](C=C)NC(=O)c1ccccc1 + [H]	75.2
ethynyl	C#CC(C=C)NC(=O)c1ccccc1	C#C[C](C=C)NC(=O)c1ccccc1 + [H]	76.6
amino	C=CC(N)NC(=O)c1ccccc1	C=C[C](N)NC(=O)c1ccccc1 + [H]	76.8
hydroxy	C=CC(O)NC(=O)c1ccccc1	C=C[C](O)NC(=O)c1ccccc1 + [H]	78.0
acetamido	C=CC(NC(C)=O)NC(=O)c1ccccc1	C=C[C](NC(C)=O)NC(=O)c1ccccc1 + [H]	78.6
acetyl	C=CC(NC(=O)c1ccccc1)C(C)=O	C=C[C](NC(=O)c1ccccc1)C(C)=O + [H]	78.9
H	C=CCNC(=O)c1ccccc1	C=C[CH]NC(=O)c1ccccc1 + [H]	79.1
hydroxymethyl	C=CC(CO)NC(=O)c1ccccc1	C=C[C](CO)NC(=O)c1ccccc1 + [H]	79.8
mercapto	C=CC(S)NC(=O)c1ccccc1	C=C[C](S)NC(=O)c1ccccc1 + [H]	80.6
cyclopropyl	C=CC(NC(=O)c1ccccc1)C1CC1	C=C[C](NC(=O)c1ccccc1)C1CC1 + [H]	81.1
ethyl	C=CC(CC)NC(=O)c1ccccc1	C=C[C](CC)NC(=O)c1ccccc1 + [H]	81.5
isopropyl	C=CC(NC(=O)c1ccccc1)C(C)C	C=C[C](NC(=O)c1ccccc1)C(C)C + [H]	82.0
nitro	C=CC(NC(=O)c1ccccc1)[N+](=O)[O-]	C=C[C](NC(=O)c1ccccc1)[N+](=O)[O-] + [H]	82.0
dimethylamino	C=CC(NC(=O)c1ccccc1)N(C)C	C=C[C](NC(=O)c1ccccc1)N(C)C + [H]	83.0
aminomethyl	C=CC(CN)NC(=O)c1ccccc1	C=C[C](CN)NC(=O)c1ccccc1 + [H]	83.6
trifluoromethyl	C=CC(NC(=O)c1ccccc1)C(F)(F)F	C=C[C](NC(=O)c1ccccc1)C(F)(F)F + [H]	85.8
acetoxy	C=CC(NC(=O)c1ccccc1)OC(C)=O	C=C[C](NC(=O)c1ccccc1)OC(C)=O + [H]	86.0
bromo	C=CC(Br)NC(=O)c1ccccc1	C=C[C](Br)NC(=O)c1ccccc1 + [H]	87.3
fluoro	C=CC(F)NC(=O)c1ccccc1	C=C[C](F)NC(=O)c1ccccc1 + [H]	88.3

## Proton affinity

substituent	molecule	product	proton affinity (kcal/mol)
methylsulfonyl	CS(=O)(=O)c1cccc(NCc2ccccc2)c1	CS(=O)(=O)c1cccc([NH2+]Cc2ccccc2)c1	216.8
trifluoromethyl	FC(F)(F)c1cccc(NCc2ccccc2)c1	FC(F)(F)c1cccc([NH2+]Cc2ccccc2)c1	216.9
formyl	O=Cc1cccc(NCc2ccccc2)c1	O=Cc1cccc([NH2+]Cc2ccccc2)c1	218.8
bromo	Brc1cccc(NCc2ccccc2)c1	Brc1cccc([NH2+]Cc2ccccc2)c1	219.3
carboxy	O=C(O)c1cccc(NCc2ccccc2)c1	O=C(O)c1cccc([NH2+]Cc2ccccc2)c1	220.1
ethynyl	C#Cc1cccc(NCc2ccccc2)c1	C#Cc1cccc([NH2+]Cc2ccccc2)c1	221.5
carbamoyl	NC(=O)c1cccc(NCc2ccccc2)c1	NC(=O)c1cccc([NH2+]Cc2ccccc2)c1	221.8
methylthio	CSc1cccc(NCc2ccccc2)c1	CSc1cccc([NH2+]Cc2ccccc2)c1	223.5
vinyl	C=Cc1cccc(NCc2ccccc2)c1	C=Cc1cccc([NH2+]Cc2ccccc2)c1	223.6
hydroxy	Oc1cccc(NCc2ccccc2)c1	Oc1cccc([NH2+]Cc2ccccc2)c1	223.7
acetoxy	CC(=O)Oc1cccc(NCc2ccccc2)c1	CC(=O)Oc1cccc([NH2+]Cc2ccccc2)c1	224.2
methyl	Cc1cccc(NCc2ccccc2)c1	Cc1cccc([NH2+]Cc2ccccc2)c1	224.8
ethyl	CCc1cccc(NCc2ccccc2)c1	CCc1cccc([NH2+]Cc2ccccc2)c1	225.2
tert-butyl	CC(C)(C)c1cccc(NCc2ccccc2)c1	CC(C)(C)c1cccc([NH2+]Cc2ccccc2)c1	225.7
hydroxymethyl	OCc1cccc(NCc2ccccc2)c1	OCc1cccc([NH2+]Cc2ccccc2)c1	226.0
cyclopropyl	c1ccc(CNc2cccc(C3CC3)c2)cc1	c1ccc(C[NH2+]c2cccc(C3CC3)c2)cc1	226.0
amino	Nc1cccc(NCc2ccccc2)c1	Nc1cccc([NH2+]Cc2ccccc2)c1	226.2
acetamido	CC(=O)Nc1cccc(NCc2ccccc2)c1	CC(=O)Nc1cccc([NH2+]Cc2ccccc2)c1	226.9
aminomethyl	NCc1cccc(NCc2ccccc2)c1	NCc1cccc([NH2+]Cc2ccccc2)c1	227.1
dimethylamino	CN(C)c1cccc(NCc2ccccc2)c1	CN(C)c1cccc([NH2+]Cc2ccccc2)c1	228.5